**Reaction enthalpies from bond strengths (computed, isolated molecules, 298.15 K, bond dissociation enthalpies in kJ/mol, ±1.9 kJ/mol)**

C=C(C)CC(N)O + O → C=C(C)CC(O)O + N; broken C-N in C=C(C)CC(N)O 369, O-H in O 496; formed C-O in C=C(C)CC(O)O 415, N-H in N 449; ΔH 865 - 864 = 1 kJ/mol

C=CC(C)(N)O + OO → O + C=C(O)C(C)(N)O; broken H-C in C=CC(C)(N)O 458, O-O in OO 210; formed H-O in O 496, C-O in C=C(O)C(C)(N)O 467; ΔH 668 - 963 = -295 kJ/mol

C=CCCC(N)(O)[N+](=O)[O-] + Br → C=CBr + CCC(N)(O)[N+](=O)[O-]; broken C-C in C=CCCC(N)(O)[N+](=O)[O-] 419, Br-H in Br 365; formed C-Br in C=CBr 334, C-H in CCC(N)(O)[N+](=O)[O-] 426; ΔH 784 - 760 = 24 kJ/mol

CC#CCC(N)(O)C1CC1 + C → CC#CCC(C)(N)O + C1CC1; broken C-C in CC#CCC(N)(O)C1CC1 401, C-H in C 438; formed C-C in CC#CCC(C)(N)O 368, C-H in C1CC1 455; ΔH 839 - 823 = 16 kJ/mol

CC#CCC(N)O + S → NC(O)CS + C#CC; broken C-C in CC#CCC(N)O 530, S-H in S 380; formed C-S in NC(O)CS 323, C-H in C#CC 558; ΔH 910 - 881 = 29 kJ/mol